# Isomers of C5H8N2O2 (computed, isolated molecules, 298.15 K, ±0.008 eV)

{"isomer": "CC(=O)/N=C\\NC(C)=O", "relative_enthalpy_ev": 0.000}
{"isomer": "CC(=O)/N=C/NC(C)=O", "relative_enthalpy_ev": 0.066}